Conformers, computed (gas phase, atoms numbered as in the SMILES, hydrogens last, ±0.1 kcal/mol)

CC[C@@H](C(=O)c1c[nH]nn1)C(F)(F)F

{"conformer": "1", "shape": "C1-C2-C3-C4 67°; C2-C3-C4-O5 39°; C3-C4-C6-C7 -173°; C2-C3-C11-F12 66°", "delta_e_kcal_per_mol": 0.00}
{"conformer": "2", "shape": "C1-C2-C3-C4 -49°; C2-C3-C4-O5 104°; C3-C4-C6-C7 176°; C2-C3-C11-F12 -59°", "delta_e_kcal_per_mol": 1.25}
{"conformer": "3", "shape": "C1-C2-C3-C4 178°; C2-C3-C4-O5 45°; C3-C4-C6-C7 -176°; C2-C3-C11-F12 -165°", "delta_e_kcal_per_mol": 1.36}
{"conformer": "4", "shape": "C1-C2-C3-C4 55°; C2-C3-C4-O5 -126°; C3-C4-C6-C7 173°; C2-C3-C11-F12 -177°", "delta_e_kcal_per_mol": 2.23}
{"conformer": "5", "shape": "C1-C2-C3-C4 -75°; C2-C3-C4-O5 37°; C3-C4-C6-C7 -172°; C2-C3-C11-F12 -72°", "delta_e_kcal_per_mol": 2.79}

NN[C@@H]1CCN[C@@](Cl)(S(=O)(=O)[C@@H]2C[C@H](NO)C[C@@H]2[N+](=O)[O-])C1

{"conformer": "1", "shape": "H23-N1-N2-C3 155°; N1-N2-C3-C4 -77°; N6-C7-S9-O10 168°; C7-S9-C12-C13 -166°; C13-C14-N15-O16 -175°; N2 on C3 axial; Cl8 on C7 axial; S9 on C7 equatorial; hydrogen bond N15-H···O20 2.27 Å", "delta_e_kcal_per_mol": 0.00}
{"conformer": "2", "shape": "H23-N1-N2-C3 149°; N1-N2-C3-C4 178°; N6-C7-S9-O10 -174°; C7-S9-C12-C13 -69°; C13-C14-N15-O16 53°; N2 on C3 axial; Cl8 on C7 axial; S9 on C7 equatorial; hydrogen bond N15-H···O11 2.11 Å", "delta_e_kcal_per_mol": 0.31}
{"conformer": "3", "shape": "H23-N1-N2-C3 96°; N1-N2-C3-C4 69°; N6-C7-S9-O10 49°; C7-S9-C12-C13 -128°; C13-C14-N15-O16 -80°; N2 on C3 equatorial; Cl8 on C7 equatorial; S9 on C7 axial; hydrogen bond N6-H···O20 2.21 Å; hydrogen bond O16-H···O11 2.15 Å", "delta_e_kcal_per_mol": 1.53}
{"conformer": "4", "shape": "H23-N1-N2-C3 -32°; N1-N2-C3-C4 -73°; N6-C7-S9-O10 54°; C7-S9-C12-C13 -77°; C13-C14-N15-O16 55°; N2 on C3 equatorial; Cl8 on C7 equatorial; S9 on C7 axial; hydrogen bond N15-H···O21 2.27 Å", "delta_e_kcal_per_mol": 4.84}
{"conformer": "5", "shape": "H23-N1-N2-C3 -31°; N1-N2-C3-C4 -72°; N6-C7-S9-O10 31°; C7-S9-C12-C13 -179°; C13-C14-N15-O16 173°; N2 on C3 equatorial; Cl8 on C7 equatorial; S9 on C7 axial; hydrogen bond N6-H···O20 2.07 Å", "delta_e_kcal_per_mol": 5.22}

NN[C@@H]1CCN[C@@](Cl)(S(=O)(=O)[C@H]2C[C@@H](NO)C[C@@H]2[N+](=O)[O-])C1

{"conformer": "1", "shape": "H23-N1-N2-C3 -93°; N1-N2-C3-C4 179°; N6-C7-S9-O10 178°; C7-S9-C12-C13 173°; C13-C14-N15-O16 163°; N2 on C3 axial; Cl8 on C7 axial; S9 on C7 equatorial; hydrogen bond N15-H···O11 2.29 Å", "delta_e_kcal_per_mol": 0.00}
{"conformer": "2", "shape": "H23-N1-N2-C3 -86°; N1-N2-C3-C4 -76°; N6-C7-S9-O10 -50°; C7-S9-C12-C13 110°; C13-C14-N15-O16 -69°; N2 on C3 axial; Cl8 on C7 axial; S9 on C7 equatorial; hydrogen bond O16-H···O10 2.00 Å", "delta_e_kcal_per_mol": 0.67}
{"conformer": "3", "shape": "H23-N1-N2-C3 78°; N1-N2-C3-C4 -179°; N6-C7-S9-O10 -48°; C7-S9-C12-C13 153°; C13-C14-N15-O16 54°; N2 on C3 axial; Cl8 on C7 axial; S9 on C7 equatorial", "delta_e_kcal_per_mol": 6.42}
{"conformer": "4", "shape": "H23-N1-N2-C3 -30°; N1-N2-C3-C4 -172°; N6-C7-S9-O10 -49°; C7-S9-C12-C13 110°; C13-C14-N15-O16 50°; N2 on C3 equatorial; Cl8 on C7 equatorial; S9 on C7 axial", "delta_e_kcal_per_mol": 6.75}
{"conformer": "5", "shape": "H23-N1-N2-C3 151°; N1-N2-C3-C4 53°; N6-C7-S9-O10 -48°; C7-S9-C12-C13 88°; C13-C14-N15-O16 -74°; N2 on C3 equatorial; Cl8 on C7 equatorial; S9 on C7 axial", "delta_e_kcal_per_mol": 7.59}

NN[C@@H]1CCN[C@@](Cl)(S(=O)(=O)[C@H]2C[C@@H](NO)C[C@H]2[N+](=O)[O-])C1

{"conformer": "1", "shape": "H23-N1-N2-C3 95°; N1-N2-C3-C4 -59°; N6-C7-S9-O10 -178°; C7-S9-C12-C13 -176°; C13-C14-N15-O16 174°; N2 on C3 axial; Cl8 on C7 axial; S9 on C7 equatorial; hydrogen bond N15-H···O11 2.20 Å", "delta_e_kcal_per_mol": 0.00}
{"conformer": "2", "shape": "H23-N1-N2-C3 -85°; N1-N2-C3-C4 -66°; N6-C7-S9-O10 56°; C7-S9-C12-C13 69°; C13-C14-N15-O16 -55°; N2 on C3 equatorial; Cl8 on C7 equatorial; S9 on C7 axial; hydrogen bond N15-H···O21 2.25 Å", "delta_e_kcal_per_mol": 4.14}
{"conformer": "3", "shape": "H23-N1-N2-C3 84°; N1-N2-C3-C4 -172°; N6-C7-S9-O10 56°; C7-S9-C12-C13 143°; C13-C14-N15-O16 -75°; N2 on C3 equatorial; Cl8 on C7 equatorial; S9 on C7 axial", "delta_e_kcal_per_mol": 4.74}
{"conformer": "4", "shape": "H23-N1-N2-C3 174°; N1-N2-C3-C4 -62°; N6-C7-S9-O10 55°; C7-S9-C12-C13 68°; C13-C14-N15-O16 176°; N2 on C3 equatorial; Cl8 on C7 equatorial; S9 on C7 axial; hydrogen bond N15-H···O20 2.24 Å", "delta_e_kcal_per_mol": 5.94}
{"conformer": "5", "shape": "H23-N1-N2-C3 96°; N1-N2-C3-C4 70°; N6-C7-S9-O10 58°; C7-S9-C12-C13 72°; C13-C14-N15-O16 48°; N2 on C3 equatorial; Cl8 on C7 equatorial; S9 on C7 axial", "delta_e_kcal_per_mol": 6.46}

NC(=O)CNc1cccc(C(F)(F)F)c1

{"conformer": "1", "shape": "H16-N1-C2-O3 5°; N1-C2-C4-N5 23°; C2-C4-N5-C6 82°; C4-N5-C6-C7 -19°; C9-C10-C11-F12 91°", "delta_e_kcal_per_mol": 0.00}
{"conformer": "2", "shape": "H16-N1-C2-O3 174°; N1-C2-C4-N5 21°; C2-C4-N5-C6 83°; C4-N5-C6-C7 -19°; C9-C10-C11-F12 29°", "delta_e_kcal_per_mol": 0.00}
{"conformer": "3", "shape": "H16-N1-C2-O3 174°; N1-C2-C4-N5 19°; C2-C4-N5-C6 84°; C4-N5-C6-C7 162°; C9-C10-C11-F12 -140°", "delta_e_kcal_per_mol": 0.27}
{"conformer": "4", "shape": "H16-N1-C2-O3 0°; N1-C2-C4-N5 -166°; C2-C4-N5-C6 -160°; C4-N5-C6-C7 162°; C9-C10-C11-F12 -24°; hydrogen bond N5-H···O3 2.13 Å", "delta_e_kcal_per_mol": 0.50}

CC(=O)[C@@H]1CC[C@@H](N(C)c2nncc(P(C)C)n2)[C@@H](C)S1

{"conformer": "1", "shape": "C1-C2-C4-C5 -177°; C6-C7-N8-C9 26°; C7-N8-C10-N11 174°; C13-C14-P15-C16 47°; C2 on C4 equatorial; N8 on C7 equatorial; C20 on C19 axial", "delta_e_kcal_per_mol": 0.00}
{"conformer": "2", "shape": "C1-C2-C4-C5 179°; C6-C7-N8-C9 28°; C7-N8-C10-N11 172°; C13-C14-P15-C16 -156°; C2 on C4 equatorial; N8 on C7 equatorial; C20 on C19 axial", "delta_e_kcal_per_mol": 0.01}
{"conformer": "3", "shape": "C1-C2-C4-C5 56°; C6-C7-N8-C9 27°; C7-N8-C10-N11 172°; C13-C14-P15-C16 49°; C2 on C4 equatorial; N8 on C7 equatorial; C20 on C19 axial", "delta_e_kcal_per_mol": 1.08}
{"conformer": "4", "shape": "C1-C2-C4-C5 -156°; C6-C7-N8-C9 44°; C7-N8-C10-N11 167°; C13-C14-P15-C16 143°; C2 on C4 axial; N8 on C7 axial; C20 on C19 equatorial", "delta_e_kcal_per_mol": 1.25}
{"conformer": "5", "shape": "C1-C2-C4-C5 86°; C6-C7-N8-C9 30°; C7-N8-C10-N11 -7°; C13-C14-P15-C16 50°; C2 on C4 equatorial; N8 on C7 equatorial; C20 on C19 axial", "delta_e_kcal_per_mol": 1.47}